Computed geometry (isolated molecules, Å, at the energy minimum):

**C=C[C@H]1CCCC[C@@H]1S, C8H14S**

23
C=C[C@H]1CCCC[C@@H]1S
C 0.009 -0.316 -1.122
C -1.014 -1.414 -0.840
C -1.524 -0.395 1.389
H -1.433 -1.771 -1.782
H -2.311 -0.018 2.044
H -1.010 1.558 0.654
H -2.673 -0.117 -0.405
H -0.486 0.502 -1.651
H -2.824 -1.724 0.284
H 2.106 -0.008 -2.221
H 3.480 2.229 0.018
C -0.505 0.702 1.113
H 1.120 2.244 -0.559
C -2.116 -0.919 0.088
H -0.060 1.062 2.042
H -0.497 -2.260 -0.378
C 1.558 1.367 -0.090
H -1.035 -1.218 1.919
H 3.319 0.511 0.684
H 1.169 -0.581 0.655
C 0.617 0.234 0.175
S 1.254 -1.039 -2.236
C 2.854 1.371 0.219

Rotational constants (GHz): 1.681, 1.214, 0.753

**SC1C=CCC=C1, C6H8S**

15
SC1C=CCC=C1
H 1.990 -1.667 -0.427
C 1.178 0.310 0.602
C -1.550 -0.037 -0.547
C 0.750 0.917 -0.695
H 1.495 1.494 -1.227
H -1.877 -1.146 1.339
H -2.438 0.591 -0.424
H 0.322 -0.845 2.268
S 2.629 -0.789 0.354
C -0.467 0.749 -1.214
C 0.079 -0.420 1.303
H 1.595 1.080 1.257
C -1.136 -0.587 0.781
H -0.700 1.203 -2.169
H -1.871 -0.854 -1.201

Rotational constants (GHz): 4.331, 1.635, 1.329

**CO[C@]1(C)CCCN[C@H](/N=C(\C(F)F)n2cncn2)[C@@H]1N, C12H20F2N6O**

41
CO[C@]1(C)CCCN[C@H](/N=C(\C(F)F)n2cncn2)[C@@H]1N
C -2.781 4.929 -1.059
N -0.321 -0.242 2.127
C -3.005 3.163 0.040
C -0.716 2.264 -0.336
N -1.604 4.357 -1.199
O 0.402 -3.003 -1.005
H 2.544 -1.093 1.774
H -1.646 -2.124 -0.602
H 0.340 -1.212 3.812
F 1.503 1.831 -1.035
F -0.067 1.863 -2.554
H 2.083 -1.023 -1.806
N -1.555 -1.226 -0.144
N -0.838 1.427 0.596
H 2.615 -0.579 -0.205
N -1.756 3.213 -0.478
H 1.093 0.623 0.816
H 2.189 -2.299 2.967
H 1.673 -3.416 0.993
H 1.172 -2.630 -2.908
C 2.205 -1.398 -0.791
H -0.238 -3.688 -2.779
H -3.001 5.877 -1.516
C 0.356 2.443 -1.404
H 0.087 -2.879 1.506
C -0.182 -0.767 -0.265
C 1.060 -2.529 1.158
C 0.784 -0.697 2.960
H -0.434 -1.938 -2.600
H -3.346 2.333 0.631
C 0.225 -2.785 -2.391
H -1.737 -1.380 0.842
H 1.378 0.137 3.357
N -3.681 4.233 -0.307
C 1.724 -1.654 2.221
H -0.069 -0.264 -1.228
H 2.931 -2.211 -0.802
C 0.050 0.299 0.826
H 0.558 3.491 -1.599
C 0.880 -1.895 -0.225
H -0.875 0.450 2.612

Rotational constants (GHz): 0.549, 0.195, 0.178

**CO[C@]1(C)CCCN[C@@H](/N=C(/C(F)F)n2cncn2)[C@H]1N, C12H20F2N6O**

41
CO[C@]1(C)CCCN[C@@H](/N=C(/C(F)F)n2cncn2)[C@H]1N
H 2.397 -2.464 -0.900
F 0.822 0.791 4.419
C 0.134 -0.193 3.777
H -1.534 -1.526 -3.361
N 1.651 1.444 -0.192
C 3.001 -1.041 -3.070
H -2.939 -0.600 -1.845
C 0.663 0.583 -0.825
H 2.933 -0.984 -0.098
H -0.543 -0.089 -3.393
C -3.413 2.214 2.504
H -2.371 -0.242 0.260
N -1.567 1.269 2.739
H -2.033 0.899 -1.944
H 0.633 -2.260 -2.781
H 2.047 0.979 0.615
C 1.236 -0.722 -1.427
O 2.066 -0.172 -2.473
H 3.794 -1.329 -2.376
N -2.871 2.805 3.605
H 3.443 -0.491 -3.896
H -0.877 1.504 0.278
C -1.723 2.184 3.730
N -0.043 -0.050 1.422
H 2.537 -1.947 -3.467
N -1.567 -0.409 -0.332
H 2.407 1.601 -0.845
C -0.973 -0.838 -2.728
C 0.152 -1.609 -2.050
H 0.816 -0.998 3.524
C -0.502 0.357 2.521
C -0.520 0.474 0.139
F -0.808 -0.638 4.636
H -0.264 -2.251 -1.275
C -1.944 -0.173 -1.724
C 2.058 -1.537 -0.440
H -0.977 2.353 4.485
H 0.288 1.138 -1.687
H -4.380 2.474 2.110
N -2.674 1.282 1.941
H 1.443 -1.786 0.421

Rotational constants (GHz): 0.552, 0.190, 0.163

**C#C[C@H]1CCC=C1C(=O)O, C8H8O2**

18
C#C[C@H]1CCC=C1C(=O)O
H -0.702 -2.462 -0.412
C -0.079 0.765 -0.119
C -1.092 0.609 0.738
C 2.505 -1.560 0.303
C 0.294 -0.538 -0.795
H -1.488 1.400 1.359
C -1.578 -0.811 0.764
H -2.664 -0.885 0.771
C -0.952 -1.409 -0.507
H 0.803 3.791 0.118
H 3.386 -1.962 0.736
H -1.214 -1.306 1.668
C 0.661 2.005 -0.387
C 1.516 -1.095 -0.206
H 0.459 -0.400 -1.863
O 0.265 3.037 0.389
H -1.648 -1.293 -1.338
O 1.528 2.113 -1.219

Rotational constants (GHz): 1.829, 1.198, 0.849

**C#Cc1nc(OC(F)(F)F)nc2cnnc(C=O)c12, C10H3F3N4O2**

22
C#Cc1nc(OC(F)(F)F)nc2cnnc(C=O)c12
N -0.768 -1.829 -2.590
F -2.678 4.101 1.672
H -2.269 -0.465 -2.363
N 0.228 0.870 1.455
N 0.457 -2.254 -2.180
C 0.455 -0.673 -0.356
C -2.447 3.070 0.885
C 1.902 -0.732 1.701
C -0.752 -0.171 -0.846
C 0.872 -0.144 0.907
O 3.357 -1.455 -0.618
O -1.358 2.429 1.416
C 2.709 -1.243 2.435
F -2.219 3.514 -0.339
C -0.844 1.338 0.793
N -1.419 0.858 -0.272
H 2.648 -3.158 -1.457
C -1.316 -0.810 -1.985
H 3.440 -1.691 3.062
F -3.522 2.301 0.869
C 1.052 -1.698 -1.149
C 2.473 -2.158 -1.037

Rotational constants (GHz): 0.740, 0.239, 0.192